Computed reaction energies (isolated molecules, 298.15 K, from a machine-learned potential, ±3 kJ/mol)

| reaction | heat of reaction (kJ/mol) |
| --- | --- |
| Oc1cc(Cl)c(Cl)cn1 + Cl = Oc1ccc(Cl)cn1 + ClCl | 114 |
| O=[N+]([O-])c1cc(O)ncc1Cl + O = Oc1ccc(Cl)cn1 + O[N+](=O)[O-] | 89 |
| Oc1ccc(Cl)c(Cl)n1 + Cl = Oc1ccc(Cl)cn1 + ClCl | 119 |
| O=[N+]([O-])c1cc(Cl)cnc1O + O = Oc1ccc(Cl)cn1 + O[N+](=O)[O-] | 108 |